Conformers (computed, gas phase, atoms numbered as in the SMILES, hydrogens last, machine-learned potential, ±0.1 kcal/mol):

**C=C[C@H]1[C@H](C(C)(C)C)[C@H](C=O)S[C@H]1[Si](C)(C)CNC(C)=O**

conformer	shape	relative energy (kcal/mol)
1	C1-C2-C3-C4 133°; C3-C4-C5-C6 77°; C4-C9-C10-O11 127°; S12-C13-Si14-C15 67°; C13-Si14-C17-N18 -176°	0.00
2	C1-C2-C3-C4 118°; C3-C4-C5-C6 60°; C4-C9-C10-O11 118°; S12-C13-Si14-C15 178°; C13-Si14-C17-N18 -175°	0.14
3	C1-C2-C3-C4 129°; C3-C4-C5-C6 -158°; C4-C9-C10-O11 -16°; S12-C13-Si14-C15 -54°; C13-Si14-C17-N18 35°	0.56
4	C1-C2-C3-C4 -29°; C3-C4-C5-C6 177°; C4-C9-C10-O11 117°; S12-C13-Si14-C15 -59°; C13-Si14-C17-N18 -51°	0.70
5	C1-C2-C3-C4 118°; C3-C4-C5-C6 -61°; C4-C9-C10-O11 117°; S12-C13-Si14-C15 180°; C13-Si14-C17-N18 -172°	0.91

**O=C(O)[C@H]1CC[C@H]1c1ccc(C(F)(F)F)cc1**

conformer	shape	relative energy (kcal/mol)
1	O1-C2-O3-H18 -2°; O1-C2-C4-C5 -16°; C6-C7-C8-C9 30°; C10-C11-C12-F13 -13°	0.00
2	O1-C2-O3-H18 -2°; O1-C2-C4-C5 -2°; C6-C7-C8-C9 26°; C10-C11-C12-F13 28°	0.81
3	O1-C2-O3-H18 2°; O1-C2-C4-C5 145°; C6-C7-C8-C9 157°; C10-C11-C12-F13 -91°	1.00
4	O1-C2-O3-H18 1°; O1-C2-C4-C5 174°; C6-C7-C8-C9 -171°; C10-C11-C12-F13 -89°	1.77
5	O1-C2-O3-H18 -176°; O1-C2-C4-C5 -7°; C6-C7-C8-C9 -145°; C10-C11-C12-F13 -86°	4.64

**N#Cc1nc(O)c[nH]1**

conformer	shape	relative energy (kcal/mol)
1	N4-C5-O6-H9 1°	0.00
2	N4-C5-O6-H9 179°	3.82